# Computed conformers (isolated molecules, atoms numbered as in the SMILES, hydrogens last, from a machine-learned potential, ±0.4 kJ/mol)

## NC[C@@H](Cc1ccc(N)cc1)C1CCC1

conformer,shape,energy above the lowest (kJ/mol)
1,H16-N1-C2-C3 -180°; N1-C2-C3-C4 58°; C2-C3-C4-C5 60°; C3-C4-C5-C6 92°; C7-C8-N9-H25 27°,0.00
2,H16-N1-C2-C3 170°; N1-C2-C3-C4 -61°; C2-C3-C4-C5 -62°; C3-C4-C5-C6 -80°; C7-C8-N9-H25 -28°,0.52
3,H16-N1-C2-C3 -56°; N1-C2-C3-C4 -62°; C2-C3-C4-C5 -60°; C3-C4-C5-C6 107°; C7-C8-N9-H25 -28°,3.62
4,H16-N1-C2-C3 -71°; N1-C2-C3-C4 64°; C2-C3-C4-C5 61°; C3-C4-C5-C6 -93°; C7-C8-N9-H25 -27°,3.64
5,H16-N1-C2-C3 55°; N1-C2-C3-C4 169°; C2-C3-C4-C5 -67°; C3-C4-C5-C6 105°; C7-C8-N9-H25 -156°,6.46

## NC[C@@H](Cc1ccc(N)cc1)c1cccs1

conformer,shape,energy above the lowest (kJ/mol)
1,H17-N1-C2-C3 59°; N1-C2-C3-C4 177°; C2-C3-C4-C5 -174°; C3-C4-C5-C6 85°; C7-C8-N9-H26 -156°,0.00
2,H17-N1-C2-C3 -178°; N1-C2-C3-C4 175°; C2-C3-C4-C5 -62°; C3-C4-C5-C6 107°; C7-C8-N9-H26 156°,2.09
3,H17-N1-C2-C3 -179°; N1-C2-C3-C4 174°; C2-C3-C4-C5 -177°; C3-C4-C5-C6 83°; C7-C8-N9-H26 -28°,2.79
4,H17-N1-C2-C3 -176°; N1-C2-C3-C4 59°; C2-C3-C4-C5 61°; C3-C4-C5-C6 88°; C7-C8-N9-H26 155°,3.30
5,H17-N1-C2-C3 -169°; N1-C2-C3-C4 64°; C2-C3-C4-C5 -172°; C3-C4-C5-C6 87°; C7-C8-N9-H26 156°,3.51

## NC[C@@H](Cc1ccccc1)[C@@H]1CO1

conformer,shape,energy above the lowest (kJ/mol)
1,H14-N1-C2-C3 -170°; N1-C2-C3-C4 66°; C2-C3-C4-C5 -172°; C3-C4-C5-C6 76°; C2-C3-C11-C12 145°,0.00
2,H14-N1-C2-C3 -63°; N1-C2-C3-C4 175°; C2-C3-C4-C5 -174°; C3-C4-C5-C6 74°; C2-C3-C11-C12 148°,0.30
3,H14-N1-C2-C3 -80°; N1-C2-C3-C4 -62°; C2-C3-C4-C5 -62°; C3-C4-C5-C6 -78°; C2-C3-C11-C12 137°,0.72
4,H14-N1-C2-C3 -80°; N1-C2-C3-C4 -65°; C2-C3-C4-C5 -176°; C3-C4-C5-C6 77°; C2-C3-C11-C12 138°,1.16
5,H14-N1-C2-C3 -60°; N1-C2-C3-C4 173°; C2-C3-C4-C5 65°; C3-C4-C5-C6 -91°; C2-C3-C11-C12 150°,5.80